## Bonds broken and formed, computed (gas phase, 298.15 K, bond dissociation enthalpies in kJ/mol, ±2 kJ/mol)

O=C(OCCO)c1cccc(C2CC2)c1 + [H][H] → O=COCCO + c1ccc(C2CC2)cc1
Broken: C-C in O=C(OCCO)c1cccc(C2CC2)c1 452, H-H in [H][H] 435
Formed: C-H in O=COCCO 414, C-H in c1ccc(C2CC2)cc1 470
ΔH = 887 - 884 = 3 kJ/mol

CP(C)C(=O)CC(=O)CC(=O)O + F → CP(C)C(=O)CC(=O)CF + O=CO
Broken: C-C in CP(C)C(=O)CC(=O)CC(=O)O 361, F-H in F 570
Formed: C-F in CP(C)C(=O)CC(=O)CF 434, C-H in O=CO 412
ΔH = 931 - 846 = 85 kJ/mol

CS(=O)(=O)c1cc(Cl)no1 + OO → CS(=O)(=O)O + Oc1cc(Cl)no1
Broken: S-C in CS(=O)(=O)c1cc(Cl)no1 333, O-O in OO 210
Formed: S-O in CS(=O)(=O)O 378, C-O in Oc1cc(Cl)no1 499
ΔH = 543 - 877 = -334 kJ/mol

COc1cccc(CO)n1 + C → CCO + COc1ccccn1
Broken: C-C in COc1cccc(CO)n1 409, C-H in C 438
Formed: C-C in CCO 364, C-H in COc1ccccn1 452
ΔH = 847 - 816 = 31 kJ/mol